**Calculated effects of one substituent (isolated molecules, 298.15 K, ±2 kJ/mol)**

Bond dissociation enthalpy:

| substituent | molecule | product | bond dissociation enthalpy (kJ/mol) |
| --- | --- | --- | --- |
| benzyl | FC1CCN(Cc2ccccc2)C1 | FC1C[CH]N(Cc2ccccc2)C1 + [H] | 382 |
| methyl | CN1CCC(F)C1 | CN1[CH]CC(F)C1 + [H] | 382 |
| acetyl | CC(=O)N1CCC(F)C1 | CC(=O)N1[CH]CC(F)C1 + [H] | 383 |
| carbamoyl | NC(=O)N1CCC(F)C1 | NC(=O)N1[CH]CC(F)C1 + [H] | 383 |
| H | FC1CCNC1 | FC1C[CH]NC1 + [H] | 383 |
| isopropyl | CC(C)N1CCC(F)C1 | CC(C)N1[CH]CC(F)C1 + [H] | 385 |
| formyl | O=CN1CCC(F)C1 | O=CN1[CH]CC(F)C1 + [H] | 386 |
| ethyl | CCN1CCC(F)C1 | CCN1[CH]CC(F)C1 + [H] | 387 |
| carboxy | O=C(O)N1CCC(F)C1 | O=C(O)N1[CH]CC(F)C1 + [H] | 391 |
| acetamido | CC(=O)NN1CCC(F)C1 | CC(=O)NN1[CH]CC(F)C1 + [H] | 391 |
| cyano | N#CN1CCC(F)C1 | N#CN1[CH]CC(F)C1 + [H] | 394 |
| methoxy | CON1CCC(F)C1 | CON1[CH]CC(F)C1 + [H] | 398 |

| substituent | molecule | product | bond dissociation enthalpy (kJ/mol) |
| --- | --- | --- | --- |
| tert-butyl | CC(=O)c1cc2ccc(C(C)(C)C)cc2o1 | CC(=O)c1cc2ccc(C(C)(C)C)[c]c2o1 + [H] | 477 |
| dimethylamino | CC(=O)c1cc2ccc(N(C)C)cc2o1 | CC(=O)c1cc2ccc(N(C)C)[c]c2o1 + [H] | 478 |
| acetyl | CC(=O)c1ccc2cc(C(C)=O)oc2c1 | CC(=O)c1[c]c2oc(C(C)=O)cc2cc1 + [H] | 478 |
| methylthio | CSc1ccc2cc(C(C)=O)oc2c1 | CSc1[c]c2oc(C(C)=O)cc2cc1 + [H] | 480 |
| ethyl | CCc1ccc2cc(C(C)=O)oc2c1 | CCc1[c]c2oc(C(C)=O)cc2cc1 + [H] | 481 |
| phenyl | CC(=O)c1cc2ccc(-c3ccccc3)cc2o1 | CC(=O)c1cc2ccc(-c3ccccc3)[c]c2o1 + [H] | 482 |
| methoxy | COc1ccc2cc(C(C)=O)oc2c1 | COc1[c]c2oc(C(C)=O)cc2cc1 + [H] | 483 |
| acetamido | CC(=O)Nc1ccc2cc(C(C)=O)oc2c1 | CC(=O)Nc1[c]c2oc(C(C)=O)cc2cc1 + [H] | 484 |
| methoxycarbonyl | COC(=O)c1ccc2cc(C(C)=O)oc2c1 | COC(=O)c1[c]c2oc(C(C)=O)cc2cc1 + [H] | 486 |
| ethynyl | C#Cc1ccc2cc(C(C)=O)oc2c1 | C#Cc1[c]c2oc(C(C)=O)cc2cc1 + [H] | 488 |
| cyano | CC(=O)c1cc2ccc(C#N)cc2o1 | CC(=O)c1cc2ccc(C#N)[c]c2o1 + [H] | 490 |
| nitro | CC(=O)c1cc2ccc([N+](=O)[O-])cc2o1 | CC(=O)c1cc2ccc([N+](=O)[O-])[c]c2o1 + [H] | 494 |

Hydrolysis of the C(=O)-N bond with O:

| substituent | molecule | product | reaction enthalpy (kJ/mol) |
| --- | --- | --- | --- |
| amino | NCOC(=O)NCO | NCO + NCOC(=O)O | 34 |
| hydroxymethyl | O=C(NCO)OCCO | NCO + O=C(O)OCCO | 34 |
| cyclopropyl | O=C(NCO)OCC1CC1 | NCO + O=C(O)OCC1CC1 | 35 |
| isopropyl | CC(C)COC(=O)NCO | CC(C)COC(=O)O + NCO | 36 |
| phenyl | O=C(NCO)OCc1ccccc1 | NCO + O=C(O)OCc1ccccc1 | 36 |
| mercapto | O=C(NCO)OCS | NCO + O=C(O)OCS | 37 |
| benzyl | O=C(NCO)OCCc1ccccc1 | NCO + O=C(O)OCCc1ccccc1 | 38 |
| fluoro | O=C(NCO)OCF | NCO + O=C(O)OCF | 38 |
| carboxy | O=C(O)COC(=O)NCO | NCO + O=C(O)COC(=O)O | 39 |
| trifluoromethyl | O=C(NCO)OCC(F)(F)F | NCO + O=C(O)OCC(F)(F)F | 39 |
| methylthio | CSCOC(=O)NCO | CSCOC(=O)O + NCO | 40 |
| methylsulfonyl | CS(=O)(=O)COC(=O)NCO | CS(=O)(=O)COC(=O)O + NCO | 45 |